# Computed effects of one substituent (isolated molecules, 298.15 K, ±2 kJ/mol)

## Bond dissociation enthalpy

| substituent | molecule | product | bond dissociation enthalpy (kJ/mol) |
| --- | --- | --- | --- |
| silyl | O=C([SiH3])C(=O)S | O=[C][SiH3] + O=[C]S | 268 |
| mercapto | O=C(S)C(=O)S | O=[C]S + O=[C]S | 285 |
| tert-butyl | CC(C)(C)C(=O)C(=O)S | CC(C)(C)[C]=O + O=[C]S | 289 |
| H | O=CC(=O)S | [CH]=O + O=[C]S | 292 |
| fluoromethyl | O=C(S)C(=O)CF | O=[C]S + O=[C]CF | 295 |
| vinyl | C=CC(=O)C(=O)S | C=C[C]=O + O=[C]S | 296 |

## Condensation of the acid with methylamine with CN

| substituent | molecule | product | reaction enthalpy (kJ/mol) |
| --- | --- | --- | --- |
| nitro | O=C(O)N(c1ccc(Cl)cc1)[N+](=O)[O-] | CNC(=O)N(c1ccc(Cl)cc1)[N+](=O)[O-] + O | -41 |
| silyl | O=C(O)N([SiH3])c1ccc(Cl)cc1 | CNC(=O)N([SiH3])c1ccc(Cl)cc1 + O | -32 |
| cyanomethyl | N#CCN(C(=O)O)c1ccc(Cl)cc1 | CNC(=O)N(CC#N)c1ccc(Cl)cc1 + O | -30 |
| ethyl | CCN(C(=O)O)c1ccc(Cl)cc1 | CCN(C(=O)NC)c1ccc(Cl)cc1 + O | -24 |
| methyl | CN(C(=O)O)c1ccc(Cl)cc1 | CNC(=O)N(C)c1ccc(Cl)cc1 + O | -23 |
| H | O=C(O)Nc1ccc(Cl)cc1 | CNC(=O)Nc1ccc(Cl)cc1 + O | -14 |

## Proton affinity

| substituent | molecule | product | proton affinity (kJ/mol) |
| --- | --- | --- | --- |
| nitro | CS(=O)(=O)CC(O)C[N+](=O)[O-] | CS(=O)(=O)CC([OH2+])C[N+](=O)[O-] | 822 |
| chloro | CS(=O)(=O)CC(O)CCl | CS(=O)(=O)CC([OH2+])CCl | 824 |
| bromo | CS(=O)(=O)CC(O)CBr | CS(=O)(=O)CC([OH2+])CBr | 826 |
| mercapto | CS(=O)(=O)CC(O)CS | CS(=O)(=O)CC([OH2+])CS | 838 |
| hydroxy | CS(=O)(=O)CC(O)CO | CS(=O)(=O)CC([OH2+])CO | 848 |
| methylsulfonyl | CS(=O)(=O)CC(O)CS(C)(=O)=O | CS(=O)(=O)CC([OH2+])CS(C)(=O)=O | 850 |
| methylthio | CSCC(O)CS(C)(=O)=O | CSCC([OH2+])CS(C)(=O)=O | 850 |
| vinyl | C=CCC(O)CS(C)(=O)=O | C=CCC([OH2+])CS(C)(=O)=O | 851 |
| formyl | CS(=O)(=O)CC(O)CC=O | CS(=O)(=O)CC([OH2+])CC=O | 855 |
| phenyl | CS(=O)(=O)CC(O)Cc1ccccc1 | CS(=O)(=O)CC([OH2+])Cc1ccccc1 | 856 |
| tert-butyl | CC(C)(C)CC(O)CS(C)(=O)=O | CC(C)(C)CC([OH2+])CS(C)(=O)=O | 857 |
| methoxy | COCC(O)CS(C)(=O)=O | COCC([OH2+])CS(C)(=O)=O | 858 |
| cyclopropyl | CS(=O)(=O)CC(O)CC1CC1 | CS(=O)(=O)CC([OH2+])CC1CC1 | 859 |
| carboxy | CS(=O)(=O)CC(O)CC(=O)O | CS(=O)(=O)CC([OH2+])CC(=O)O | 863 |
| acetyl | CC(=O)CC(O)CS(C)(=O)=O | CC(=O)CC([OH2+])CS(C)(=O)=O | 872 |
| benzyl | CS(=O)(=O)CC(O)CCc1ccccc1 | CS(=O)(=O)CC([OH2+])CCc1ccccc1 | 874 |
| acetoxy | CC(=O)OCC(O)CS(C)(=O)=O | CC(=O)OCC([OH2+])CS(C)(=O)=O | 875 |
| hydroxymethyl | CS(=O)(=O)CC(O)CCO | CS(=O)(=O)CC([OH2+])CCO | 886 |